**Deprotonation enthalpies, computed (gas phase, 298.15 K, machine-learned potential, ±0.019 eV)**

NC(=O)COS(=O)(=O)O

ion formed: atom, deprotonation enthalpy (eV)
- NC(=O)COS(=O)(=O)[O-]: O, 13.207

CC=NCS

- CC=NC[S-]: S, 15.270